**Electron affinities of radicals, calculated (isolated molecules, 298.15 K, ±0.03 eV)**

radical                      anion                         electron affinity (eV)
[C]#CC1CC(c2ccccc2)CCC1F     [C-]#CC1CC(c2ccccc2)CCC1F     3.295
[C]#CC1CCC(Br)C(C(F)(F)F)C1  [C-]#CC1CCC(Br)C(C(F)(F)F)C1  3.425